## Conformers, calculated (gas phase, atoms numbered as in the SMILES, hydrogens last, ±0.4 kJ/mol)

### N#CCC(=O)NCCN

| conformer | shape | relative energy (kJ/mol) |
| --- | --- | --- |
| 1 | C2-C3-C4-O5 179°; C3-C4-N6-C7 -179°; C4-N6-C7-C8 -153°; N6-C7-C8-N9 -55°; C7-C8-N9-H17 -74° | 0.0 |
| 2 | C2-C3-C4-O5 -175°; C3-C4-N6-C7 180°; C4-N6-C7-C8 86°; N6-C7-C8-N9 61°; C7-C8-N9-H17 169° | 4.5 |

### N#CCC(=O)NCCc1ccccc1

| conformer | shape | relative energy (kJ/mol) |
| --- | --- | --- |
| 1 | C2-C3-C4-O5 175°; C3-C4-N6-C7 176°; C4-N6-C7-C8 -80°; N6-C7-C8-C9 -59°; C7-C8-C9-C10 96° | 0.0 |
| 2 | C2-C3-C4-O5 178°; C3-C4-N6-C7 176°; C4-N6-C7-C8 -75°; N6-C7-C8-C9 -56°; C7-C8-C9-C10 102° | 0.2 |
| 3 | C2-C3-C4-O5 168°; C3-C4-N6-C7 178°; C4-N6-C7-C8 -127°; N6-C7-C8-C9 -60°; C7-C8-C9-C10 92° | 0.3 |
| 4 | C2-C3-C4-O5 179°; C3-C4-N6-C7 179°; C4-N6-C7-C8 -80°; N6-C7-C8-C9 176°; C7-C8-C9-C10 97° | 2.1 |

### N#CCC(=O)NC[N+](=O)[O-]

| conformer | shape | relative energy (kJ/mol) |
| --- | --- | --- |
| 1 | C2-C3-C4-O5 -177°; C3-C4-N6-C7 171°; C4-N6-C7-N8 -79°; N6-C7-N8-O9 -2° | 0.0 |
| 2 | C2-C3-C4-O5 -17°; C3-C4-N6-C7 165°; C4-N6-C7-N8 -77°; N6-C7-N8-O9 -6° | 13.5 |

### N#CCCC(=O)NCCCO

| conformer | shape | relative energy (kJ/mol) |
| --- | --- | --- |
| 1 | C2-C3-C4-C5 -179°; C3-C4-C5-O6 2°; C4-C5-N7-C8 -178°; C5-N7-C8-C9 -93°; N7-C8-C9-C10 61°; hydrogen bond O11-H···O6 1.95 Å | 0.0 |
| 2 | C2-C3-C4-C5 68°; C3-C4-C5-O6 55°; C4-C5-N7-C8 176°; C5-N7-C8-C9 -76°; N7-C8-C9-C10 -50° | 7.6 |
| 3 | C2-C3-C4-C5 179°; C3-C4-C5-O6 -15°; C4-C5-N7-C8 177°; C5-N7-C8-C9 -140°; N7-C8-C9-C10 -70°; hydrogen bond N7-H···O11 2.08 Å | 9.3 |
| 4 | C2-C3-C4-C5 80°; C3-C4-C5-O6 119°; C4-C5-N7-C8 169°; C5-N7-C8-C9 -79°; N7-C8-C9-C10 -70° | 16.7 |

### N#CCCNC(=O)CCCl

| conformer | shape | relative energy (kJ/mol) |
| --- | --- | --- |
| 1 | C2-C3-C4-N5 62°; C3-C4-N5-C6 76°; C4-N5-C6-O7 9°; N5-C6-C8-C9 123°; C6-C8-C9-Cl10 -65° | 0.0 |
| 2 | C2-C3-C4-N5 60°; C3-C4-N5-C6 75°; C4-N5-C6-O7 4°; N5-C6-C8-C9 171°; C6-C8-C9-Cl10 178° | 3.7 |
| 3 | C2-C3-C4-N5 60°; C3-C4-N5-C6 75°; C4-N5-C6-O7 2°; N5-C6-C8-C9 154°; C6-C8-C9-Cl10 176° | 3.8 |
| 4 | C2-C3-C4-N5 51°; C3-C4-N5-C6 65°; C4-N5-C6-O7 9°; N5-C6-C8-C9 47°; C6-C8-C9-Cl10 -81° | 4.2 |
| 5 | C2-C3-C4-N5 178°; C3-C4-N5-C6 72°; C4-N5-C6-O7 6°; N5-C6-C8-C9 121°; C6-C8-C9-Cl10 -66° | 4.5 |

### N#CCCNC(=O)CCN

| conformer | shape | relative energy (kJ/mol) |
| --- | --- | --- |
| 1 | C2-C3-C4-N5 51°; C3-C4-N5-C6 66°; C4-N5-C6-O7 13°; N5-C6-C8-C9 57°; C6-C8-C9-N10 -72°; hydrogen bond N5-H···N10 2.01 Å | 0.0 |
| 2 | C2-C3-C4-N5 58°; C3-C4-N5-C6 70°; C4-N5-C6-O7 6°; N5-C6-C8-C9 -29°; C6-C8-C9-N10 66°; hydrogen bond N5-H···N10 1.99 Å | 3.1 |
| 3 | C2-C3-C4-N5 179°; C3-C4-N5-C6 74°; C4-N5-C6-O7 -2°; N5-C6-C8-C9 -36°; C6-C8-C9-N10 69°; hydrogen bond N5-H···N10 2.03 Å | 8.3 |
| 4 | C2-C3-C4-N5 179°; C3-C4-N5-C6 75°; C4-N5-C6-O7 -1°; N5-C6-C8-C9 38°; C6-C8-C9-N10 -70°; hydrogen bond N5-H···N10 2.03 Å | 8.5 |